# Calculated electron affinities of radicals (gas phase, 298.15 K, machine-learned potential, ±0.4 kcal/mol)

| radical | anion | electron affinity (kcal/mol) |
| --- | --- | --- |
| [S]C=CCl | [S-]C=CCl | 56.1 |
| [C]#Cc1cc(C#N)no1 | [C-]#Cc1cc(C#N)no1 | 97.5 |
| [O]P(=O)(O)OCCl | O=P([O-])(O)OCCl | 110.1 |
| O=CC1=N[N]C=N1 | O=Cc1nc[n-]n1 | 94.7 |
| C[C](CS)C(=O)O | C[C-](CS)C(=O)O | 42.8 |
| CC(C[S])C(=O)O | CC(C[S-])C(=O)O | 67.4 |
| CC(CS)C([O])=O | CC(CS)C(=O)[O-] | 85.6 |